Bond strengths of CC(C)(C)C1CCCC1C(N)=O, calculated (gas phase, 298.15 K, machine-learned potential, ±0.5 kcal/mol)

bond,radicals formed,bond dissociation enthalpy (kcal/mol)
C-C,C[C](C)C (tert-butyl radical) + NC(=O)C1[CH]CCC1,82.9
C-C,CC(C)(C)C1[CH]CCC1 + N[C]=O,84.3
C-C,[CH3] (methyl radical) + C[C](C)C1CCCC1C(N)=O,86.6
C-H,CC(C)(C)C1CCC[C]1C(N)=O + [H] (hydrogen atom),91.6
C-H,CC(C)(C)[C]1CCCC1C(N)=O + [H] (hydrogen atom),95.8
C-H,CC(C)(C)C1[CH]CCC1C(N)=O + [H] (hydrogen atom),96.3
C-H,CC(C)(C)C1CC[CH]C1C(N)=O + [H] (hydrogen atom),97.1
C-H,CC(C)(C)C1C[CH]CC1C(N)=O + [H] (hydrogen atom),97.2
C-N,CC(C)(C)C1CCCC1[C]=O + [NH2] (amino radical),98.4
C-H,[CH2]C(C)(C)C1CCCC1C(N)=O + [H] (hydrogen atom),101.7
N-H,CC(C)(C)C1CCCC1C([NH])=O + [H] (hydrogen atom),111.8